Enthalpies of isomers, computed (isolated molecules, 298.15 K):

C9H15NO2Si (±0.2 kcal/mol):

| isomer | ΔH relative to the lowest isomer listed (kcal/mol) |
| --- | --- |
| C[Si](C)(C)/C=C/C=C/C=C/[N+](=O)[O-] | 0.0 |
| C[Si](C)(C)/C=C/C=C\C=C\[N+](=O)[O-] | 1.5 |
| C[Si](C)(C)/C=C/C=C/C=C\[N+](=O)[O-] | 2.0 |
| C[Si](C)(C)/C=C/C=C\C=C/[N+](=O)[O-] | 4.3 |

C15H19OP (±0.7 kcal/mol):

| isomer | ΔH relative to the lowest isomer listed (kcal/mol) |
| --- | --- |
| CCc1cc2cccc(P(C)C)c2cc1CO | 0.0 |
| COc1ccc([C@@H]2C=C[C@@H](P(C)C)C=C2)cc1 | 33.5 |

C10H14S2 (±0.5 kcal/mol):

| isomer | ΔH relative to the lowest isomer listed (kcal/mol) |
| --- | --- |
| CSc1cc(S)ccc1C(C)C | 0.0 |
| CSCCc1cccc(SC)c1 | 2.1 |